## Computed conformers of COCNC(=S)NCCl (gas phase, atoms numbered as in the SMILES, hydrogens last, ±0.1 kcal/mol)

conformer,shape,energy above the lowest (kcal/mol)
1,C1-O2-C3-N4 -64°; O2-C3-N4-C5 -68°; C3-N4-C5-S6 -166°; N4-C5-N7-C8 172°; C5-N7-C8-Cl9 -85°; hydrogen bond N7-H···O2 2.07 Å,0.00
2,C1-O2-C3-N4 72°; O2-C3-N4-C5 -106°; C3-N4-C5-S6 -3°; N4-C5-N7-C8 4°; C5-N7-C8-Cl9 -75°,1.78
3,C1-O2-C3-N4 66°; O2-C3-N4-C5 70°; C3-N4-C5-S6 164°; N4-C5-N7-C8 -177°; C5-N7-C8-Cl9 -174°; hydrogen bond N7-H···O2 2.12 Å,1.97
4,C1-O2-C3-N4 180°; O2-C3-N4-C5 -73°; C3-N4-C5-S6 -165°; N4-C5-N7-C8 175°; C5-N7-C8-Cl9 -85°; hydrogen bond N7-H···O2 2.10 Å,2.30
5,C1-O2-C3-N4 -177°; O2-C3-N4-C5 -177°; C3-N4-C5-S6 2°; N4-C5-N7-C8 -3°; C5-N7-C8-Cl9 75°,3.78